## Electron affinities of radicals (calculated, gas phase, 298.15 K, machine-learned potential, ±2 kJ/mol)

radical	anion	electron affinity (kJ/mol)
COCOC(=O)[CH]S(C)(=O)=O	COCOC(=O)[CH-]S(C)(=O)=O	316.2
[CH2]S(=O)(=O)CC(=O)OCOC	[CH2-]S(=O)(=O)CC(=O)OCOC	248.1
COCOC(=O)[CH]SC	COCOC(=O)[CH-]SC	190.5